Bond dissociation enthalpies of C=CC#CCCCl, calculated (isolated molecules, 298.15 K, machine-learned potential, ±0.019 eV)

{"bond": "C-C", "radicals_formed": "vinyl radical ([CH]=C) + [C]#CCCCl", "bond_dissociation_enthalpy_ev": 5.963}
{"bond": "C-C", "radicals_formed": "[C]#CC=C + [CH2]CCl", "bond_dissociation_enthalpy_ev": 5.301}
{"bond": "C-C", "radicals_formed": "[CH2]C#CC=C + [CH2]Cl", "bond_dissociation_enthalpy_ev": 3.196}
{"bond": "C-Cl", "radicals_formed": "[CH2]CC#CC=C + chlorine atom ([Cl])", "bond_dissociation_enthalpy_ev": 3.700}
{"bond": "C-H", "radicals_formed": "[CH]=CC#CCCCl + hydrogen atom ([H])", "bond_dissociation_enthalpy_ev": 4.891}
{"bond": "C-H", "radicals_formed": "C=[C]C#CCCCl + hydrogen atom ([H])", "bond_dissociation_enthalpy_ev": 4.367}
{"bond": "C-H", "radicals_formed": "C=CC#C[CH]CCl + hydrogen atom ([H])", "bond_dissociation_enthalpy_ev": 3.725}
{"bond": "C-H", "radicals_formed": "C=CC#CC[CH]Cl + hydrogen atom ([H])", "bond_dissociation_enthalpy_ev": 4.276}